**Conformers of S[C@@H]1C[C@@]23CCCCCC[C@@H]2CCC[C@H]3O1, computed (isolated molecules, atoms numbered as in the SMILES, hydrogens last, ±0.004 eV)**

conformer: shape, ΔE (eV)
- 1: H17-S1-C2-C3 177°, 0.000
- 2: H17-S1-C2-C3 -178°; C3 on C4 axial; C5 on C4 equatorial; C10 on C11 axial; O16 on C15 equatorial, 0.046
- 3: H17-S1-C2-C3 -48°, 0.095
- 4: H17-S1-C2-C3 -73°; C3 on C4 axial; C5 on C4 equatorial; C10 on C11 axial; O16 on C15 equatorial, 0.119
- 5: H17-S1-C2-C3 -178°, 0.193